A distorted molecule: calculated positions (Å) and forces (eV/Å, ±0.009); atoms in the order of the SMILES, hydrogens last

N#CC[C@@H](O)/C=C/C(=O)c1ccc([N+](=O)[O-])cc1:

Energy above the relaxed shape: 1.466 eV

atom,x (Å),y (Å),z (Å),Fx (eV/Å),Fy (eV/Å),Fz (eV/Å)
N1,-0.932,3.004,0.370,-0.944,-0.294,-0.749
C2,-0.058,3.142,1.099,0.385,0.380,0.390
C3,1.098,3.345,1.937,1.758,1.145,-1.890
C4,2.317,2.494,1.287,-1.356,-1.135,5.243
O5,3.401,2.782,2.177,0.657,-0.011,-1.013
C6,2.004,1.018,1.420,-1.555,1.842,-4.193
C7,1.354,0.403,0.418,1.104,-0.503,-0.252
C8,0.972,-1.046,0.464,-1.588,0.883,1.396
O9,1.437,-1.769,1.320,0.597,-0.416,-0.238
C10,-0.262,-1.477,-0.299,2.573,-0.584,0.009
C11,-0.412,-2.850,-0.520,1.605,-0.896,1.310
C12,-1.481,-3.262,-1.291,1.979,-1.504,0.645
C13,-2.225,-2.315,-1.848,-3.704,2.806,-1.644
N14,-3.441,-2.791,-2.653,-1.760,0.829,0.270
O15,-3.573,-4.010,-2.728,0.043,0.887,-0.413
O16,-4.328,-1.952,-3.053,2.722,-1.833,0.915
C17,-2.154,-0.913,-1.626,1.744,-3.538,0.369
C18,-1.061,-0.524,-0.878,-1.479,1.887,-0.233
H19,1.400,4.449,1.854,-0.423,-1.537,0.320
H20,0.850,3.105,2.952,0.363,-0.322,0.501
H21,2.456,2.757,0.305,0.458,0.920,-2.310
H22,4.176,2.281,1.859,-0.552,0.427,0.312
H23,2.083,0.539,2.290,0.758,-1.581,3.546
H24,1.226,0.946,-0.493,-0.284,0.160,-0.536
H25,0.372,-3.608,-0.058,-1.890,1.807,-0.980
H26,-1.630,-4.289,-1.516,-0.250,-0.540,-0.104
H27,-2.895,-0.338,-2.041,-1.328,1.589,-0.836
H28,-0.975,0.568,-0.714,0.365,-0.866,0.160